# Conformers, computed (isolated molecules, atoms numbered as in the SMILES, hydrogens last, ±0.1 kcal/mol)

## O/N=C/[C@H]1CCC[C@H]2O[C@@H](Nc3cc4c(O)onc4cn3)N[C@H]2N1

| conformer | shape | relative energy (kcal/mol) |
| --- | --- | --- |
| 1 | H25-O1-N2-C3 179°; N2-C3-C4-C5 -41°; O9-C10-N11-C12 74°; C10-N11-C12-C13 -49°; C14-C15-O16-H38 75°; hydrogen bond O16-H···N2 1.78 Å | 0.00 |
| 2 | H25-O1-N2-C3 -178°; N2-C3-C4-C5 105°; O9-C10-N11-C12 -163°; C10-N11-C12-C13 147°; C14-C15-O16-H38 -180° | 1.79 |
| 3 | H25-O1-N2-C3 180°; N2-C3-C4-C5 1°; O9-C10-N11-C12 -178°; C10-N11-C12-C13 -170°; C14-C15-O16-H38 -179° | 3.12 |
| 4 | H25-O1-N2-C3 -178°; N2-C3-C4-C5 107°; O9-C10-N11-C12 179°; C10-N11-C12-C13 -165°; C14-C15-O16-H38 -180° | 3.64 |

## O/N=C/[C@H]1CCC[C@@H]2O[C@@H](Nc3cc4c(O)onc4cn3)N[C@H]2N1

| conformer | shape | relative energy (kcal/mol) |
| --- | --- | --- |
| 1 | H25-O1-N2-C3 -180°; N2-C3-C4-C5 -1°; O9-C10-N11-C12 -65°; C10-N11-C12-C13 -1°; C14-C15-O16-H38 180° | 0.00 |
| 2 | H25-O1-N2-C3 178°; N2-C3-C4-C5 -114°; O9-C10-N11-C12 -81°; C10-N11-C12-C13 26°; C14-C15-O16-H38 -179°; hydrogen bond N24-H···N2 2.16 Å | 1.10 |
| 3 | H25-O1-N2-C3 -180°; N2-C3-C4-C5 -2°; O9-C10-N11-C12 -177°; C10-N11-C12-C13 -169°; C14-C15-O16-H38 -179° | 2.95 |
| 4 | H25-O1-N2-C3 180°; N2-C3-C4-C5 -4°; O9-C10-N11-C12 -172°; C10-N11-C12-C13 18°; C14-C15-O16-H38 179° | 3.32 |
| 5 | H25-O1-N2-C3 178°; N2-C3-C4-C5 -111°; O9-C10-N11-C12 -180°; C10-N11-C12-C13 -166°; C14-C15-O16-H38 179° | 3.44 |

## CS(=O)(=O)c1cc(CN)ns1

| conformer | shape | relative energy (kcal/mol) |
| --- | --- | --- |
| 1 | C1-S2-C5-C6 -88°; C6-C7-C8-N9 -31°; C7-C8-N9-H18 171° | 0.00 |
| 2 | C1-S2-C5-C6 -90°; C6-C7-C8-N9 180°; C7-C8-N9-H18 -56° | 0.16 |
| 3 | C1-S2-C5-C6 -93°; C6-C7-C8-N9 -64°; C7-C8-N9-H18 67° | 2.36 |

19
CS(=O)(=O)c1cc(CN)ns1 conformer 1, 0.00 kcal/mol
C 1.277 -0.343 -3.002
S 2.112 -0.184 -1.455
O 2.458 1.191 -1.277
O 3.101 -1.216 -1.378
C 0.867 -0.581 -0.287
C -0.033 0.276 0.288
C -0.876 -0.444 1.176
C -1.996 0.162 1.971
N -1.687 1.548 2.304
N -0.633 -1.741 1.273
S 0.617 -2.160 0.300
H 0.458 0.369 -3.037
H 2.020 -0.110 -3.762
H 0.925 -1.365 -3.112
H -0.080 1.338 0.115
H -2.895 0.160 1.353
H -2.191 -0.490 2.827
H -2.495 2.000 2.708
H -0.950 1.589 2.996

19
CS(=O)(=O)c1cc(CN)ns1 conformer 2, 0.16 kcal/mol
C -0.963 -3.002 -1.055
S 0.692 -2.401 -0.932
O 1.136 -2.049 -2.244
O 1.434 -3.310 -0.113
C 0.507 -0.915 -0.017
C 0.280 0.337 -0.518
C 0.177 1.274 0.547
C -0.058 2.754 0.361
N -0.135 3.548 1.569
N 0.312 0.769 1.760
S 0.582 -0.849 1.684
H -0.897 -3.937 -1.607
H -1.564 -2.278 -1.597
H -1.351 -3.175 -0.055
H 0.213 0.566 -1.570
H 0.742 3.148 -0.269
H -0.981 2.885 -0.207
H -0.854 3.176 2.175
H 0.728 3.458 2.089

19
CS(=O)(=O)c1cc(CN)ns1 conformer 3, 2.36 kcal/mol
C 0.118 2.569 2.105
S -0.343 0.886 2.374
O 0.349 0.419 3.535
O -1.766 0.793 2.267
C 0.344 0.060 0.989
C -0.286 -0.209 -0.196
C 0.604 -0.880 -1.077
C 0.247 -1.350 -2.455
N -0.785 -2.383 -2.380
N 1.818 -1.095 -0.601
S 1.944 -0.521 0.930
H -0.277 3.122 2.955
H -0.331 2.916 1.179
H 1.202 2.638 2.075
H -1.314 0.047 -0.401
H 1.141 -1.783 -2.897
H -0.041 -0.481 -3.058
H -1.656 -1.996 -2.042
H -0.971 -2.752 -3.303